## Isomers, calculated (gas phase, 298.15 K)

### C6H7NO3 (±0.8 kJ/mol)

isomer: ΔH relative to the lowest isomer listed (kJ/mol)
C=C(/C=C/[N+](=O)[O-])[C@H]1CO1: 0
C=C(/C=C\[N+](=O)[O-])[C@H]1CO1: 22

### C10H12O (±0.9 kJ/mol)

C#C[C@H](/C=C/C1CC1)OC=C: 0
C#C[C@H](/C=C\C1CC1)OC=C: 2

### C16H14O2 (±1.2 kJ/mol)

O=C(/C=C/c1ccccc1)OCc1ccccc1: 0
O=C(/C=C\c1ccccc1)OCc1ccccc1: 15

### C15H24N4O (±1.3 kJ/mol)

NCN(c1cncnc1)[C@H](O)[C@@]12CCCC[C@@H]1CCC2: 0
NCN(c1cncnc1)[C@H](O)[C@]12CCCC[C@H]1CCC2: 9
NCN(c1cncnc1)[C@H](O)[C@]12CCCC[C@@H]1CCC2: 10
NCN(c1cncnc1)[C@H](O)[C@@]12CCCC[C@H]1CCC2: 19

### C8H15N3O5SSi (±1.2 kJ/mol)

CO[C@H]([Si](C)(C)N(C(=O)C#N)[C@H]1CO1)S(N)(=O)=O: 0
CO[C@H]([Si](C)(C)N(C(=O)C#N)[C@@H]1CO1)S(N)(=O)=O: 16

### C12H16N2O4 (±3 kJ/mol)

COc1ccc([C@H](N)C(=O)NCOC(C)=O)cc1: 0
COC(=O)CNC(=O)[C@H](N)c1ccc(OC)cc1: 26
COC(=O)[C@H](N)C(=O)NCc1ccc(OC)cc1: 30
C#C[C@H](N)OC(=O)[C@H]1CN[C@@H]2CC[C@H](C(=O)O)[C@@H]21: 134
CCOc1ncnc(OC)c1OC(=O)C1CCC1: 136
COC(=O)[C@H]1NCC[C@H]2c3nocc3CC[C@@H]2O1: 186
CC(C)(C)[C@H](Nc1ccc([N+](=O)[O-])cc1)C(=O)O: 217
CC[C@]1(C)Cc2c([N+](=O)[O-])cnc(O)c2[C@@H](C)O1: 258
COc1cc(COCN)cc(/C(=N\O)C(C)=O)c1: 275
CN(Cc1ccc([N+](=O)[O-])cc1)C(=O)CCCO: 278
CN(C)[C@H](O)CC(=O)Cc1ccc([N+](=O)[O-])cc1: 334
COCC/N=C(\Cc1ccc([N+](=O)[O-])cc1)OC: 399

### C8H13NO2Si (±2 kJ/mol)

CO[SiH2]OCc1ccc(N)cc1: 0
COc1ccc(CO[SiH2]N)cc1: 52
COCO[SiH2]c1ccc(N)cc1: 117
COCCO[SiH2]c1ccncc1: 172
COC[SiH2]OCc1ccncc1: 190

### C15H18N6O2 (±4 kJ/mol)

C[C@H](Oc1cccn1C(=O)Cc1nc(C#N)cnc1N)N(C)C: 0
CCO[C@H](Nc1ccc2nc[nH]c2c1)c1cc(NO)c(C)nn1: 139
CC(C)(C)N(OCC(=O)n1ccc2ccccc21)c1nnn[nH]1: 157
C=C(C=O)[C@]1(C#CNC(=O)N[C@H]2Cc3n[nH]nc32)CC[C@H]1CN: 422